**Calculated vibrations (isolated molecules, harmonic)**

COC(CC(C)(C)C)(OC)Oc1ccccc1, C14H22O3

Frequencies (harmonic, cm-1): 24, 50, 69, 106, 120, 132, 152, 158, 180, 207, 232, 248, 253, 286, 296, 317, 324, 331, 341, 358, 382, 392, 402, 413, 423, 499, 522, 604, 617, 656, 702, 709, 761, 770, 796, 836, 851, 904, 922, 936, 955, 957, 964, 987, 1000, 1014, 1022, 1025, 1049, 1064, 1091, 1101, 1103, 1128, 1170, 1188, 1190, 1193, 1195, 1225, 1240, 1248, 1270, 1278, 1297, 1325, 1339, 1357, 1385, 1399, 1404, 1431, 1471, 1474, 1485, 1487, 1491, 1493, 1498, 1502, 1504, 1513, 1514, 1517, 1525, 1531, 1535, 1633, 1650, 3021, 3026, 3031, 3043, 3043, 3053, 3091, 3096, 3099, 3100, 3105, 3113, 3118, 3128, 3137, 3150, 3153, 3183, 3190, 3204, 3211, 3233
Zero-point energy: 893 kJ/mol
Entropy at 298.15 K (vibrations below 60 cm^-1 counted as 60): 555.7 J/(mol K)
Rotational constants (GHz): 0.665, 0.377, 0.293

O=S(=O)(N[C@H]1CCCN1)[C@H]1NC[C@@H]2CCSCC[C@H]21, C12H23N3O2S2

Frequencies (harmonic, cm-1): 26, 32, 53, 62, 65, 102, 124, 146, 154, 189, 205, 237, 242, 254, 295, 302, 318, 324, 358, 373, 428, 480, 487, 509, 527, 576, 581, 621, 650, 667, 671, 686, 715, 749, 785, 795, 820, 862, 886, 889, 912, 923, 937, 947, 966, 973, 994, 1010, 1016, 1022, 1044, 1067, 1069, 1093, 1109, 1114, 1140, 1145, 1150, 1161, 1178, 1181, 1212, 1218, 1236, 1244, 1250, 1252, 1257, 1268, 1287, 1299, 1309, 1310, 1322, 1323, 1333, 1339, 1345, 1350, 1367, 1375, 1390, 1394, 1399, 1407, 1440, 1459, 1461, 1471, 1474, 1485, 1490, 1493, 1513, 1532, 1533, 2972, 2991, 3013, 3024, 3034, 3045, 3045, 3050, 3053, 3064, 3068, 3069, 3080, 3086, 3098, 3100, 3104, 3111, 3115, 3134, 3531, 3534, 3546
Zero-point energy: 958 kJ/mol
Entropy at 298.15 K (vibrations below 60 cm^-1 counted as 60): 581.1 J/(mol K)
Rotational constants (GHz): 0.668, 0.171, 0.147

CC(=O)NC[C@](N)(C#N)CO, C6H11N3O2

Frequencies (harmonic, cm-1): 53, 67, 85, 136, 154, 169, 194, 241, 272, 296, 324, 353, 399, 480, 489, 505, 551, 599, 633, 674, 694, 770, 847, 907, 951, 956, 1015, 1064, 1085, 1111, 1129, 1169, 1173, 1270, 1294, 1307, 1347, 1392, 1411, 1414, 1466, 1480, 1481, 1496, 1505, 1570, 1661, 1725, 2288, 3038, 3062, 3088, 3098, 3148, 3148, 3153, 3480, 3571, 3647, 3654
Zero-point energy: 477 kJ/mol
Entropy at 298.15 K (vibrations below 60 cm^-1 counted as 60): 450.6 J/(mol K)
Rotational constants (GHz): 1.569, 0.845, 0.664